Enthalpies of homolysis (computed, isolated molecules, 298.15 K, from a machine-learned potential, ±1.8 kJ/mol)

2-chloromethylfuran (ClCc1ccco1):

| bond | radicals formed | enthalpy of homolysis (kJ/mol) |
| --- | --- | --- |
| C-Cl | chlorine atom ([Cl]) + [CH2]c1ccco1 | 278 |
| C-C | [CH2]Cl + [c]1ccco1 | 452 |
| C-H | Cl[CH]c1ccco1 + hydrogen atom ([H]) | 351 |
| C-H | ClCc1[c]cco1 + hydrogen atom ([H]) | 499 |
| C-H | ClCc1c[c]co1 + hydrogen atom ([H]) | 502 |
| C-H | ClCc1cc[c]o1 + hydrogen atom ([H]) | 498 |

2-chlorofuran (Clc1ccco1):

| bond | radicals formed | enthalpy of homolysis (kJ/mol) |
| --- | --- | --- |
| C-Cl | chlorine atom ([Cl]) + [c]1ccco1 | 423 |
| C-H | Clc1[c]cco1 + hydrogen atom ([H]) | 507 |
| C-H | Clc1c[c]co1 + hydrogen atom ([H]) | 502 |
| C-H | Clc1cc[c]o1 + hydrogen atom ([H]) | 504 |

2-trifluoromethylfuran (FC(F)(F)c1ccco1):

| bond | radicals formed | enthalpy of homolysis (kJ/mol) |
| --- | --- | --- |
| C-F | fluorine atom ([F]) + F[C](F)c1ccco1 | 497 |
| C-C | F[C](F)F + [c]1ccco1 | 483 |
| C-H | FC(F)(F)c1[c]cco1 + hydrogen atom ([H]) | 507 |
| C-H | FC(F)(F)c1c[c]co1 + hydrogen atom ([H]) | 505 |
| C-H | FC(F)(F)c1cc[c]o1 + hydrogen atom ([H]) | 505 |

2-difluoromethylfuran (FC(F)c1ccco1):

| bond | radicals formed | enthalpy of homolysis (kJ/mol) |
| --- | --- | --- |
| C-F | fluorine atom ([F]) + F[CH]c1ccco1 | 441 |
| C-C | F[CH]F + [c]1ccco1 | 468 |
| C-H | F[C](F)c1ccco1 + hydrogen atom ([H]) | 394 |
| C-H | FC(F)c1[c]cco1 + hydrogen atom ([H]) | 503 |
| C-H | FC(F)c1c[c]co1 + hydrogen atom ([H]) | 504 |
| C-H | FC(F)c1cc[c]o1 + hydrogen atom ([H]) | 502 |

2-fluoromethylfuran (FCc1ccco1):

| bond | radicals formed | enthalpy of homolysis (kJ/mol) |
| --- | --- | --- |
| C-F | fluorine atom ([F]) + [CH2]c1ccco1 | 393 |
| C-C | [CH2]F + [c]1ccco1 | 463 |
| C-H | F[CH]c1ccco1 + hydrogen atom ([H]) | 360 |
| C-H | FCc1[c]cco1 + hydrogen atom ([H]) | 506 |
| C-H | FCc1c[c]co1 + hydrogen atom ([H]) | 502 |
| C-H | FCc1cc[c]o1 + hydrogen atom ([H]) | 496 |

Fc1ccc(S)o1:

| bond | radicals formed | enthalpy of homolysis (kJ/mol) |
| --- | --- | --- |
| C-F | fluorine atom ([F]) + Sc1cc[c]o1 | 545 |
| C-S | Fc1cc[c]o1 + sulfanyl radical ([SH]) | 402 |
| C-H | Fc1[c]cc(S)o1 + hydrogen atom ([H]) | 510 |
| C-H | Fc1c[c]c(S)o1 + hydrogen atom ([H]) | 503 |
| S-H | Fc1ccc([S])o1 + hydrogen atom ([H]) | 300 |